Computed tautomeric equilibria (isolated molecules, 298.15 K, ±0.6 kcal/mol)

tautomer A: tautomer B | ΔH (A to B) (kcal/mol) | ΔG (A to B) (kcal/mol)
COC(=O)C1CCCC(C2CC2)C1: COC(O)=C1CCCC(C2CC2)C1 | 27.9 | 27.4